Tautomers, computed (isolated molecules, 298.15 K, ±0.02 eV):

| tautomer A | tautomer B | ΔH (A to B) (eV) | ΔG (A to B) (eV) | B at equilibrium (%) |
| --- | --- | --- | --- | --- |
| Cc1nc(C(N)=O)cs1 | C=C1NC(C(=N)O)=CS1 | 1.625 | 1.635 | <1 |
| Cc1nc(C(N)=O)cs1 | Cc1nc(C(=N)O)cs1 | 0.546 | 0.564 | <1 |
| Cc1nc(C(N)=O)cs1 | C=C1NC(C(N)=O)=CS1 | 1.055 | 1.064 | <1 |
| CC(=O)OCCC(C)C#N | C=C(O)OCCC(C)C#N | 1.125 | 1.144 | <1 |
| N=C(CCl)CC1CC1 | NC(=CC1CC1)CCl | 0.008 | 0.012 | 38 |
| N=C(CCl)CC1CC1 | NC(=CCl)CC1CC1 | -0.016 | -0.003 | 53 |
| ONc1nccnn1 | ON=c1nncc[nH]1 | 0.436 | 0.425 | <1 |
| ONc1nccnn1 | O=NC1=NNC=CN1 | 1.053 | 1.057 | <1 |
| ONc1nccnn1 | O=NC1=NC=CNN1 | 1.596 | 1.584 | <1 |
| ONc1nccnn1 | ON=c1nccn[nH]1 | 0.032 | 0.023 | 29 |
| CC(=O)Oc1nccc(C2CC2)n1 | C=C(O)Oc1nccc(C2CC2)n1 | 0.904 | 0.951 | <1 |
| CSCC(OC(C)=O)c1ccccc1 | C=C(O)OC(CSC)c1ccccc1 | 1.134 | 1.153 | <1 |
| CC(=O)N1CCCNC1 | C=C(O)N1CCCNC1 | 1.038 | 1.059 | <1 |
| COC(=O)CC(C)(C)SC | COC(O)=CC(C)(C)SC | 1.126 | 1.119 | <1 |
| CC(C)CC(O)(O)C(N)=O | CC(C)CC(O)(O)C(=N)O | 0.564 | 0.577 | <1 |
| COC(=O)c1ccc(C(=O)O)[nH]1 | COC(O)=C1C=CC(C(=O)O)=N1 | 1.207 | 1.218 | <1 |
| COC(=O)c1ccc(C(=O)O)[nH]1 | COC(=O)C1=NC(C(=O)O)C=C1 | 1.161 | 1.153 | <1 |
| COC(=O)c1ccc(C(=O)O)[nH]1 | COC(=O)C1C=CC(C(=O)O)=N1 | 1.132 | 1.126 | <1 |
| COC(=O)c1ccc(C(=O)O)[nH]1 | COC(=O)C1=NC(=C(O)O)C=C1 | 1.228 | 1.237 | <1 |
| CSCC(=O)C(=O)CN(C)C | CSC=C(O)C(O)=CN(C)C | 0.368 | 0.370 | <1 |
| CSCC(=O)C(=O)CN(C)C | CSCC(=O)C(O)=CN(C)C | -0.086 | -0.097 | 98 |
| CSCC(=O)C(=O)CN(C)C | CSC=C(O)C(=O)CN(C)C | 0.058 | 0.063 | 8 |
| CC(=O)OCOC(=O)NCc1ccccc1 | C=C(O)OCOC(O)=NCc1ccccc1 | 1.784 | 1.859 | <1 |
| CC(=O)OCOC(=O)NCc1ccccc1 | C=C(O)OCOC(=O)NCc1ccccc1 | 1.074 | 1.122 | <1 |
| CC(=O)OCOC(=O)NCc1ccccc1 | CC(=O)OCOC(O)=NCc1ccccc1 | 0.782 | 0.825 | <1 |